# Bond dissociation enthalpies, computed (gas phase, 298.15 K, some bonds left out, ±2 kJ/mol)

## CC(C)C1CC(=O)N(C(=O)O)C1

| bond | radicals formed | bond dissociation enthalpy (kJ/mol) |
| --- | --- | --- |
| O-H | CC(C)C1CC(=O)N(C([O])=O)C1 + [H] | 482.4 |
| C-O | CC(C)C1CC(=O)N([C]=O)C1 + [OH] | 476.9 |
| C-N | CC(C)C1C[N]C(=O)C1 + O=[C]O | 449.2 |
| C-H | [CH2]C(C)C1CC(=O)N(C(=O)O)C1 + [H] | 427.9 |
| C-H | C[C](C)C1CC(=O)N(C(=O)O)C1 + [H] | 409.7 |
| C-H | CC(C)[C]1CC(=O)N(C(=O)O)C1 + [H] | 406.6 |
| C-H | CC(C)C1[CH]N(C(=O)O)C(=O)C1 + [H] | 402.1 |
| C-H | CC(C)C1[CH]C(=O)N(C(=O)O)C1 + [H] | 396.5 |
| C-C | [CH3] + C[CH]C1CC(=O)N(C(=O)O)C1 | 374.0 |
| C-C | C[CH]C + O=C(O)N1C[CH]CC1=O | 363.3 |

## C=Cc1occ(C(N)=O)c1C(=Nc1cccnc1F)C(=O)O

| bond | radicals formed | bond dissociation enthalpy (kJ/mol) |
| --- | --- | --- |
| C-C | [CH]=C + NC(=O)c1co[c]c1C(=Nc1cccnc1F)C(=O)O | 527.4 |
| C-F | C=Cc1occ(C(N)=O)c1C(=Nc1[c]nccc1)C(=O)O + [F] | 521.8 |
| C-H | C=Cc1o[c]c(C(N)=O)c1C(=Nc1cccnc1F)C(=O)O + [H] | 500.4 |
| C-H | C=Cc1occ(C(N)=O)c1C(=Nc1c[c]cnc1F)C(=O)O + [H] | 479.4 |
| C-C | C=Cc1[c]c(C(N)=O)co1 + O=C(O)[C]=Nc1cccnc1F | 472.5 |
| C-H | C=Cc1occ(C(N)=O)c1C(=Nc1[c]ccnc1F)C(=O)O + [H] | 469.4 |
| C-H | [CH]=Cc1occ(C(N)=O)c1C(=Nc1cccnc1F)C(=O)O + [H] | 468.8 |
| N-H | C=Cc1occ(C([NH])=O)c1C(=Nc1cccnc1F)C(=O)O + [H] | 464.4 |
| C-H | C=Cc1occ(C(N)=O)c1C(=Nc1cc[c]nc1F)C(=O)O + [H] | 457.6 |
| C-C | C=Cc1oc[c]c1C(=Nc1cccnc1F)C(=O)O + N[C]=O | 457.5 |
| C-O | C=Cc1occ(C(N)=O)c1C([C]=O)=Nc1cccnc1F + [OH] | 437.9 |
| C-H | C=[C]c1occ(C(N)=O)c1C(=Nc1cccnc1F)C(=O)O + [H] | 427.5 |
| C-N | C=Cc1occ([C]=O)c1C(=Nc1cccnc1F)C(=O)O + [NH2] | 414.7 |
| C-N | C=Cc1occ(C(N)=O)c1C(=[N])C(=O)O + Fc1[c]cccn1 | 391.3 |
| C-C | C=Cc1occ(C(N)=O)c1[C]=Nc1cccnc1F + O=[C]O | 348.8 |

## COCCCCC[N+](=O)[O-]

| bond | radicals formed | bond dissociation enthalpy (kJ/mol) |
| --- | --- | --- |
| C-H | COC[CH]CCC[N+](=O)[O-] + [H] | 416.5 |
| C-H | COCCC[CH]C[N+](=O)[O-] + [H] | 415.8 |
| C-H | COCC[CH]CC[N+](=O)[O-] + [H] | 413.5 |
| C-H | COCCCC[CH][N+](=O)[O-] + [H] | 405.3 |
| C-H | [CH2]OCCCCC[N+](=O)[O-] + [H] | 403.1 |
| C-H | CO[CH]CCCC[N+](=O)[O-] + [H] | 397.1 |
| C-C | [CH2]CCOC + [CH2]C[N+](=O)[O-] | 382.4 |
| C-C | [CH2]CCCOC + [CH2][N+](=O)[O-] | 382.0 |
| C-C | [CH2]COC + [CH2]CC[N+](=O)[O-] | 380.0 |
| C-C | [CH2]OC + [CH2]CCC[N+](=O)[O-] | 363.9 |
| C-O | C[O] + [CH2]CCCC[N+](=O)[O-] | 363.1 |
| C-O | [CH3] + [O]CCCCC[N+](=O)[O-] | 350.9 |
| C-N | [CH2]CCCCOC + O=[N+][O-] | 262.9 |

## CCc1cccc2cnoc12

| bond | radicals formed | bond dissociation enthalpy (kJ/mol) |
| --- | --- | --- |
| C-H | CCc1cccc2[c]noc12 + [H] | 487.1 |
| C-H | CCc1cc[c]c2cnoc12 + [H] | 477.0 |
| C-H | CCc1c[c]cc2cnoc12 + [H] | 474.7 |
| C-H | CCc1[c]ccc2cnoc12 + [H] | 472.3 |
| C-C | [CH2]C + [c]1cccc2cnoc12 | 443.8 |
| C-H | [CH2]Cc1cccc2cnoc12 + [H] | 428.2 |
| C-H | C[CH]c1cccc2cnoc12 + [H] | 364.8 |
| C-C | [CH3] + [CH2]c1cccc2cnoc12 | 323.7 |

## O=c1cc(C2CC2)oc2ccccc12

| bond | radicals formed | bond dissociation enthalpy (kJ/mol) |
| --- | --- | --- |
| C-H | O=c1[c]c(C2CC2)oc2ccccc12 + [H] | 485.3 |
| C-H | O=c1cc(C2CC2)oc2ccc[c]c12 + [H] | 482.9 |
| C-C | O=c1c[c]oc2ccccc12 + [CH]1CC1 | 482.0 |
| C-H | O=c1cc(C2CC2)oc2[c]cccc12 + [H] | 481.5 |
| C-H | O=c1cc(C2CC2)oc2cc[c]cc12 + [H] | 474.9 |
| C-H | O=c1cc(C2CC2)oc2c[c]ccc12 + [H] | 472.9 |
| C-H | O=c1cc(C2[CH]C2)oc2ccccc12 + [H] | 454.6 |
| C-H | O=c1cc([C]2CC2)oc2ccccc12 + [H] | 410.8 |

## CCCNC(=O)c1cccc(C=O)c1

| bond | radicals formed | bond dissociation enthalpy (kJ/mol) |
| --- | --- | --- |
| C-H | CCCNC(=O)c1cc[c]c(C=O)c1 + [H] | 475.1 |
| C-H | CCCNC(=O)c1c[c]cc(C=O)c1 + [H] | 473.5 |
| C-H | CCCNC(=O)c1[c]c(C=O)ccc1 + [H] | 468.4 |
| C-H | CCCNC(=O)c1[c]ccc(C=O)c1 + [H] | 465.3 |
| N-H | CCC[N]C(=O)c1cccc(C=O)c1 + [H] | 447.1 |
| C-H | [CH2]CCNC(=O)c1cccc(C=O)c1 + [H] | 425.7 |
| C-C | CCCN[C]=O + O=Cc1c[c]ccc1 | 424.0 |
| C-H | C[CH]CNC(=O)c1cccc(C=O)c1 + [H] | 417.1 |
| C-C | CCCNC(=O)c1c[c]ccc1 + [CH]=O | 415.6 |
| C-N | CCC[NH] + O=[C]c1cccc(C=O)c1 | 407.2 |
| C-N | [CH2]CC + [NH]C(=O)c1cccc(C=O)c1 | 399.4 |
| C-H | CC[CH]NC(=O)c1cccc(C=O)c1 + [H] | 391.1 |
| C-H | CCCNC(=O)c1cccc([C]=O)c1 + [H] | 381.7 |
| C-C | [CH3] + [CH2]CNC(=O)c1cccc(C=O)c1 | 379.2 |
| C-C | [CH2]C + [CH2]NC(=O)c1cccc(C=O)c1 | 345.3 |

## O=NOCC(F)(F)F

| bond | radicals formed | bond dissociation enthalpy (kJ/mol) |
| --- | --- | --- |
| C-F | O=NOC[C](F)F + [F] | 530.3 |
| C-C | [CH2]ON=O + F[C](F)F | 396.3 |
| C-O | [O]N=O + [CH2]C(F)(F)F | 244.4 |
| N-O | [N]=O + [O]CC(F)(F)F | 173.2 |

## CCOC1CCOCO1

| bond | radicals formed | bond dissociation enthalpy (kJ/mol) |
| --- | --- | --- |
| C-H | CCOC1C[CH]OCO1 + [H] | 407.0 |
| C-H | CCOC1CCO[CH]O1 + [H] | 405.3 |
| C-H | C[CH]OC1CCOCO1 + [H] | 402.3 |
| C-H | CCO[C]1CCOCO1 + [H] | 399.3 |
| C-O | CC[O] + [CH]1CCOCO1 | 380.8 |
| C-C | [CH3] + [CH2]OC1CCOCO1 | 368.9 |
| C-O | [CH2]C + [O]C1CCOCO1 | 363.0 |